**Computed reaction enthalpies from bond strengths (isolated molecules, 298.15 K, bond dissociation enthalpies in kcal/mol, ±0.6 kcal/mol)**

C=CC(C)C1Cc2cnccc2CS1 + ClCl → C=CC(C)C1Cc2cnccc2C(Cl)S1 + Cl; broken C-H in C=CC(C)C1Cc2cnccc2CS1 80.2, Cl-Cl in ClCl 57.8; formed C-Cl in C=CC(C)C1Cc2cnccc2C(Cl)S1 63.0, H-Cl in Cl 103.0; ΔH 138.0 - 166.0 = -28.0 kcal/mol